Enthalpies of isomers (computed, gas phase, 298.15 K, machine-learned potential, ±0.2 kcal/mol)

C12H18N2O

isomer	ΔH relative to the lowest isomer listed (kcal/mol)
CO/C(Cc1ccccc1)=N\CN(C)C	4.0
CO/C(Cc1ccccc1)=N/CN(C)C	0.0

C10H12BrNO2S

isomer	ΔH relative to the lowest isomer listed (kcal/mol)
CC/C(C(=O)OC)=C(/Br)c1cc(C)ns1	1.5
CC/C(C(=O)OC)=C(\Br)c1cc(C)ns1	0.0

C8H11N3O

isomer	ΔH relative to the lowest isomer listed (kcal/mol)
Cc1cc(NN)ccc1/C=N\O	2.3
Cc1cc(NN)ccc1/C=N/O	0.0